## Heats of reaction (computed, isolated molecules, 298.15 K, machine-learned potential, ±0.6 kcal/mol)

reaction                                                                             type                                                reaction enthalpy (kcal/mol)
c1ccn(C2CO2)c1 + O[N+](=O)[O-] (nitric acid) = O=[N+]([O-])c1cccn1C1CO1 + O (water)  nitration of the aromatic ring with nitric acid     -28.9
CCc1csc(CO)n1 + ClCl (chlorine) = CC(Cl)c1csc(CO)n1 + Cl (hydrogen chloride)         chlorination of a saturated carbon                  -29.5
ClC1=NNCC1 + ClCl (chlorine) = ClC1=NNCC1Cl + Cl (hydrogen chloride)                 chlorination of a saturated carbon                  -27.4
CS(=O)CC=O + C#N (hydrogen cyanide) = CS(=O)CC(O)C#N                                 addition of hydrogen cyanide to the carbonyl group  -16.0